Conformers (computed, gas phase, atoms numbered as in the SMILES, hydrogens last, ±0.4 kJ/mol)

O=C(Nc1cnc(O)cc1Cl)c1nnno1

conformer: shape, ΔE (kJ/mol)
- 1: O1-C2-N3-C4 0°; C2-N3-C4-C5 0°; N6-C7-O8-H19 0°; O1-C2-C12-N13 180°, 0.00
- 2: O1-C2-N3-C4 3°; C2-N3-C4-C5 -111°; N6-C7-O8-H19 0°; O1-C2-C12-N13 180°, 11.18
- 3: O1-C2-N3-C4 0°; C2-N3-C4-C5 -1°; N6-C7-O8-H19 0°; O1-C2-C12-N13 0°, 12.62
- 4: O1-C2-N3-C4 0°; C2-N3-C4-C5 0°; N6-C7-O8-H19 180°; O1-C2-C12-N13 -180°, 22.11

O=C(Nc1cnc(S)o1)[C@@H]1CCCc2ccsc21

- 1: O1-C2-N3-C4 -1°; C2-N3-C4-C5 1°; N6-C7-S8-H21 -2°; O1-C2-C10-C11 -60°, 0.00
- 2: O1-C2-N3-C4 0°; C2-N3-C4-C5 1°; N6-C7-S8-H21 -158°; O1-C2-C10-C11 -61°, 2.92
- 3: O1-C2-N3-C4 -1°; C2-N3-C4-C5 1°; N6-C7-S8-H21 -1°; O1-C2-C10-C11 -82°, 5.36

O=C(Nc1cnc2c(n1)CCC2)c1cc2c(o1)CC[C@@H](S)CCC2

- 1: O1-C2-N3-C4 0°; C2-N3-C4-C5 3°; O1-C2-C13-C14 1°; C19-C20-S21-H39 -175°, 0.00
- 2: O1-C2-N3-C4 0°; C2-N3-C4-C5 -2°; O1-C2-C13-C14 -2°; C19-C20-S21-H39 -76°, 1.78
- 3: O1-C2-N3-C4 0°; C2-N3-C4-C5 1°; O1-C2-C13-C14 -1°; C19-C20-S21-H39 -86°, 1.81
- 4: O1-C2-N3-C4 -1°; C2-N3-C4-C5 2°; O1-C2-C13-C14 1°; C19-C20-S21-H39 66°, 2.02
- 5: O1-C2-N3-C4 -2°; C2-N3-C4-C5 -1°; O1-C2-C13-C14 172°; C19-C20-S21-H39 -173°, 4.48

O=C(Nc1cnc2cc([N+](=O)[O-])c(F)cc2n1)c1ccnnc1

- 1: O1-C2-N3-C4 0°; C2-N3-C4-C5 12°; C8-C9-N10-O11 -144°; O1-C2-C18-C19 21°, 0.00
- 2: O1-C2-N3-C4 0°; C2-N3-C4-C5 6°; C8-C9-N10-O11 145°; O1-C2-C18-C19 -156°, 2.41
- 3: O1-C2-N3-C4 -151°; C2-N3-C4-C5 -177°; C8-C9-N10-O11 33°; O1-C2-C18-C19 34°, 19.25
- 4: O1-C2-N3-C4 151°; C2-N3-C4-C5 173°; C8-C9-N10-O11 31°; O1-C2-C18-C19 -35°, 19.47
- 5: O1-C2-N3-C4 150°; C2-N3-C4-C5 176°; C8-C9-N10-O11 33°; O1-C2-C18-C19 138°, 22.29